**Bond dissociation enthalpies, calculated (gas phase, 298.15 K, ±0.02 eV)**

CC(=O)Nc1ccc(S(C)(=O)=O)nc1

| bond | radicals formed | bond dissociation enthalpy (eV) |
| --- | --- | --- |
| C-C | methyl radical ([CH3]) + CS(=O)(=O)c1ccc(N[C]=O)cn1 | 3.871 |
| C-N | acetyl radical (C[C]=O) + CS(=O)(=O)c1ccc([NH])cn1 | 3.673 |
| C-N | CC([NH])=O + CS(=O)(=O)c1cc[c]cn1 | 4.812 |
| C-S | CC(=O)Nc1cc[c]nc1 + C[S](=O)=O | 3.381 |
| C-S | CC(=O)Nc1ccc([S](=O)=O)nc1 + methyl radical ([CH3]) | 3.154 |
| C-H | [CH2]C(=O)Nc1ccc(S(C)(=O)=O)nc1 + hydrogen atom ([H]) | 4.252 |
| N-H | CC(=O)[N]c1ccc(S(C)(=O)=O)nc1 + hydrogen atom ([H]) | 4.274 |
| C-H | CC(=O)Nc1[c]cc(S(C)(=O)=O)nc1 + hydrogen atom ([H]) | 4.920 |
| C-H | CC(=O)Nc1c[c]c(S(C)(=O)=O)nc1 + hydrogen atom ([H]) | 5.016 |
| C-H | [CH2]S(=O)(=O)c1ccc(NC(C)=O)cn1 + hydrogen atom ([H]) | 4.539 |
| C-H | CC(=O)Nc1[c]nc(S(C)(=O)=O)cc1 + hydrogen atom ([H]) | 4.645 |

CC(=O)Nc1ccc(S)nc1

| bond | radicals formed | bond dissociation enthalpy (eV) |
| --- | --- | --- |
| C-C | methyl radical ([CH3]) + O=[C]Nc1ccc(S)nc1 | 3.841 |
| C-N | acetyl radical (C[C]=O) + [NH]c1ccc(S)nc1 | 3.533 |
| C-N | CC([NH])=O + Sc1cc[c]cn1 | 4.784 |
| C-S | CC(=O)Nc1cc[c]nc1 + sulfanyl radical ([SH]) | 3.709 |
| C-H | [CH2]C(=O)Nc1ccc(S)nc1 + hydrogen atom ([H]) | 4.246 |
| N-H | CC(=O)[N]c1ccc(S)nc1 + hydrogen atom ([H]) | 4.104 |
| C-H | CC(=O)Nc1[c]cc(S)nc1 + hydrogen atom ([H]) | 4.906 |
| C-H | CC(=O)Nc1c[c]c(S)nc1 + hydrogen atom ([H]) | 4.918 |
| S-H | CC(=O)Nc1ccc([S])nc1 + hydrogen atom ([H]) | 3.631 |
| C-H | CC(=O)Nc1[c]nc(S)cc1 + hydrogen atom ([H]) | 4.624 |

CC(=O)Oc1ccc(Br)cn1

| bond | radicals formed | bond dissociation enthalpy (eV) |
| --- | --- | --- |
| C-C | methyl radical ([CH3]) + O=[C]Oc1ccc(Br)cn1 | 4.025 |
| C-O | acetyl radical (C[C]=O) + [O]c1ccc(Br)cn1 | 3.431 |
| C-O | CC([O])=O + Brc1cc[c]nc1 | 4.273 |
| C-Br | CC(=O)Oc1cc[c]cn1 + bromine atom ([Br]) | 3.566 |
| C-H | [CH2]C(=O)Oc1ccc(Br)cn1 + hydrogen atom ([H]) | 4.281 |
| C-H | CC(=O)Oc1[c]cc(Br)cn1 + hydrogen atom ([H]) | 4.931 |
| C-H | CC(=O)Oc1c[c]c(Br)cn1 + hydrogen atom ([H]) | 4.948 |
| C-H | CC(=O)Oc1ccc(Br)[c]n1 + hydrogen atom ([H]) | 4.752 |

CC(=O)Oc1ccc(C#N)nc1

| bond | radicals formed | bond dissociation enthalpy (eV) |
| --- | --- | --- |
| C-C | methyl radical ([CH3]) + N#Cc1ccc(O[C]=O)cn1 | 4.109 |
| C-O | acetyl radical (C[C]=O) + N#Cc1ccc([O])cn1 | 3.355 |
| C-O | CC([O])=O + N#Cc1cc[c]cn1 | 4.330 |
| C-C | CC(=O)Oc1cc[c]nc1 + [C]#N | 5.480 |
| C-H | [CH2]C(=O)Oc1ccc(C#N)nc1 + hydrogen atom ([H]) | 4.274 |
| C-H | CC(=O)Oc1[c]cc(C#N)nc1 + hydrogen atom ([H]) | 4.988 |
| C-H | CC(=O)Oc1c[c]c(C#N)nc1 + hydrogen atom ([H]) | 4.962 |
| C-H | CC(=O)Oc1[c]nc(C#N)cc1 + hydrogen atom ([H]) | 4.712 |

CC(=O)Oc1ccc(C(C)(C)C)cn1

| bond | radicals formed | bond dissociation enthalpy (eV) |
| --- | --- | --- |
| C-C | methyl radical ([CH3]) + CC(C)(C)c1ccc(O[C]=O)nc1 | 3.985 |
| C-O | acetyl radical (C[C]=O) + CC(C)(C)c1ccc([O])nc1 | 3.412 |
| C-O | CC([O])=O + CC(C)(C)c1cc[c]nc1 | 4.261 |
| C-C | CC(=O)Oc1cc[c]cn1 + tert-butyl radical (C[C](C)C) | 4.337 |
| C-C | C[C](C)c1ccc(OC(C)=O)nc1 + methyl radical ([CH3]) | 3.297 |
| C-H | [CH2]C(=O)Oc1ccc(C(C)(C)C)cn1 + hydrogen atom ([H]) | 4.274 |
| C-H | CC(=O)Oc1[c]cc(C(C)(C)C)cn1 + hydrogen atom ([H]) | 4.945 |
| C-H | CC(=O)Oc1c[c]c(C(C)(C)C)cn1 + hydrogen atom ([H]) | 4.822 |
| C-H | [CH2]C(C)(C)c1ccc(OC(C)=O)nc1 + hydrogen atom ([H]) | 4.434 |
| C-H | CC(=O)Oc1ccc(C(C)(C)C)[c]n1 + hydrogen atom ([H]) | 4.620 |

CC(=O)Oc1ccc(C(C)=O)cn1

| bond | radicals formed | bond dissociation enthalpy (eV) |
| --- | --- | --- |
| C-C | methyl radical ([CH3]) + CC(=O)c1ccc(O[C]=O)nc1 | 4.008 |
| C-O | acetyl radical (C[C]=O) + CC(=O)c1ccc([O])nc1 | 3.511 |
| C-O | CC([O])=O + CC(=O)c1cc[c]nc1 | 4.277 |
| C-C | CC(=O)Oc1cc[c]cn1 + acetyl radical (C[C]=O) | 4.295 |
| C-C | CC(=O)Oc1ccc([C]=O)cn1 + methyl radical ([CH3]) | 3.717 |
| C-H | [CH2]C(=O)Oc1ccc(C(C)=O)cn1 + hydrogen atom ([H]) | 4.273 |
| C-H | CC(=O)Oc1[c]cc(C(C)=O)cn1 + hydrogen atom ([H]) | 4.939 |
| C-H | CC(=O)Oc1c[c]c(C(C)=O)cn1 + hydrogen atom ([H]) | 4.880 |
| C-H | [CH2]C(=O)c1ccc(OC(C)=O)nc1 + hydrogen atom ([H]) | 4.193 |
| C-H | CC(=O)Oc1ccc(C(C)=O)[c]n1 + hydrogen atom ([H]) | 4.649 |

CC(=O)Oc1ccc(C(F)(F)F)nc1

| bond | radicals formed | bond dissociation enthalpy (eV) |
| --- | --- | --- |
| C-C | methyl radical ([CH3]) + O=[C]Oc1ccc(C(F)(F)F)nc1 | 4.097 |
| C-O | acetyl radical (C[C]=O) + [O]c1ccc(C(F)(F)F)nc1 | 3.395 |
| C-O | CC([O])=O + FC(F)(F)c1cc[c]cn1 | 4.327 |
| C-C | CC(=O)Oc1cc[c]nc1 + F[C](F)F | 4.538 |
| C-F | CC(=O)Oc1ccc([C](F)F)nc1 + fluorine atom ([F]) | 5.158 |
| C-H | [CH2]C(=O)Oc1ccc(C(F)(F)F)nc1 + hydrogen atom ([H]) | 4.275 |
| C-H | CC(=O)Oc1[c]cc(C(F)(F)F)nc1 + hydrogen atom ([H]) | 4.982 |
| C-H | CC(=O)Oc1c[c]c(C(F)(F)F)nc1 + hydrogen atom ([H]) | 4.958 |
| C-H | CC(=O)Oc1[c]nc(C(F)(F)F)cc1 + hydrogen atom ([H]) | 4.714 |